Calculated bond dissociation enthalpies (gas phase, 298.15 K, some bonds left out, machine-learned potential, ±2 kJ/mol)

COC(=O)C1CC(C(=O)O)OC1=O

bond: radicals formed | bond dissociation enthalpy (kJ/mol)
C-C: CO[C]=O + O=C1[CH]CC(C(=O)O)O1 | 362
C-C: COC(=O)C1C[CH]OC1=O + O=[C]O | 368
C-H: COC(=O)C1C[C](C(=O)O)OC1=O + [H] (hydrogen atom) | 378
C-O: [CH3] (methyl radical) + [O]C(=O)C1CC(C(=O)O)OC1=O | 378
C-H: COC(=O)[C]1CC(C(=O)O)OC1=O + [H] (hydrogen atom) | 391
C-H: [CH2]OC(=O)C1CC(C(=O)O)OC1=O + [H] (hydrogen atom) | 421
C-H: COC(=O)C1[CH]C(C(=O)O)OC1=O + [H] (hydrogen atom) | 425
C-O: C[O] (methoxy radical) + O=[C]C1CC(C(=O)O)OC1=O | 429
C-O: COC(=O)C1CC([C]=O)OC1=O + [OH] (hydroxyl radical) | 459
O-H: COC(=O)C1CC(C([O])=O)OC1=O + [H] (hydrogen atom) | 466

CN(C)CNC(=O)NCS(C)(=O)=O

C-S: [CH2]NC(=O)NCN(C)C + C[S](=O)=O | 285
C-S: CN(C)CNC(=O)NC[S](=O)=O + [CH3] (methyl radical) | 298
C-N: C[N]C + [CH2]NC(=O)NCS(C)(=O)=O | 332
C-N: [CH3] (methyl radical) + C[N]CNC(=O)NCS(C)(=O)=O | 345
C-N: [CH2]N(C)C + CS(=O)(=O)CNC([NH])=O | 376
C-H: CN(C)[CH]NC(=O)NCS(C)(=O)=O + [H] (hydrogen atom) | 389
C-H: CN(C)CNC(=O)N[CH]S(C)(=O)=O + [H] (hydrogen atom) | 390
C-H: [CH2]N(C)CNC(=O)NCS(C)(=O)=O + [H] (hydrogen atom) | 395
C-N: CN(C)CNC([NH])=O + [CH2]S(C)(=O)=O | 409
C-N: CN(C)CN[C]=O + CS(=O)(=O)C[NH] | 412
C-N: CN(C)C[NH] + CS(=O)(=O)CN[C]=O | 419
C-H: [CH2]S(=O)(=O)CNC(=O)NCN(C)C + [H] (hydrogen atom) | 435
N-H: CN(C)C[N]C(=O)NCS(C)(=O)=O + [H] (hydrogen atom) | 452
N-H: CN(C)CNC(=O)[N]CS(C)(=O)=O + [H] (hydrogen atom) | 452

C=CCCP(=O)(O)O

C-C: [CH2]C=C (allyl radical) + [CH2]P(=O)(O)O | 315
C-H: C=C[CH]CP(=O)(O)O + [H] (hydrogen atom) | 356
C-P: [CH2]CC=C + O=[P](O)O | 387
C-H: C=CC[CH]P(=O)(O)O + [H] (hydrogen atom) | 418
C-C: [CH]=C (vinyl radical) + [CH2]CP(=O)(O)O | 418
C-H: C=[C]CCP(=O)(O)O + [H] (hydrogen atom) | 452
O-H: C=CCCP([O])(=O)O + [H] (hydrogen atom) | 480
O-P: C=CCC[P](=O)O + [OH] (hydroxyl radical) | 507

N#CC(Br)CS

C-Br: N#C[CH]CS + [Br] (bromine atom) | 245
C-S: [CH2]C(Br)C#N + [SH] (sulfanyl radical) | 309
C-C: N#C[CH]Br + [CH2]S | 318
S-H: N#CC(Br)C[S] + [H] (hydrogen atom) | 370
C-H: N#C[C](Br)CS + [H] (hydrogen atom) | 379
C-H: N#CC(Br)[CH]S + [H] (hydrogen atom) | 390
C-C: [C]#N + SC[CH]Br | 472

CSCOC(=O)C=C[SiH3]

C-S: C[S] + [CH2]OC(=O)C=C[SiH3] | 301
C-S: [CH3] (methyl radical) + O=C(C=C[SiH3])OC[S] | 309
C-O: [CH2]SC + [O]C(=O)C=C[SiH3] | 343
Si-H: CSCOC(=O)C=C[SiH2] + [H] (hydrogen atom) | 375
C-H: CS[CH]OC(=O)C=C[SiH3] + [H] (hydrogen atom) | 396
C-H: [CH2]SCOC(=O)C=C[SiH3] + [H] (hydrogen atom) | 397
C-O: CSC[O] + O=[C]C=C[SiH3] | 409
C-Si: [CH]=CC(=O)OCSC + [SiH3] | 413
C-C: CSCO[C]=O + [CH]=C[SiH3] | 429
C-H: CSCOC(=O)C=[C][SiH3] + [H] (hydrogen atom) | 439
C-H: CSCOC(=O)[C]=C[SiH3] + [H] (hydrogen atom) | 460

C=Cc1ccncc1-c1ccccc1

C-H: C=[C]c1ccncc1-c1ccccc1 + [H] (hydrogen atom) | 431
C-H: C=Cc1ccn[c]c1-c1ccccc1 + [H] (hydrogen atom) | 449
C-H: C=Cc1c[c]ncc1-c1ccccc1 + [H] (hydrogen atom) | 451
C-H: [CH]=Cc1ccncc1-c1ccccc1 + [H] (hydrogen atom) | 469
C-H: C=Cc1ccncc1-c1c[c]ccc1 + [H] (hydrogen atom) | 472
C-H: C=Cc1[c]cncc1-c1ccccc1 + [H] (hydrogen atom) | 472
C-H: C=Cc1ccncc1-c1cc[c]cc1 + [H] (hydrogen atom) | 473
C-H: C=Cc1ccncc1-c1[c]cccc1 + [H] (hydrogen atom) | 473
C-C: [CH]=C (vinyl radical) + [c]1ccncc1-c1ccccc1 | 479
C-C: C=Cc1[c]cncc1 + [c]1ccccc1 (phenyl radical) | 489